**Calculated proton affinities (isolated molecules, 298.15 K, ±0.02 eV)**

**COc1cnc(N(C)C)nc1**

{"ion_formed": "COc1cnc(N(C)C)[nH+]c1", "atom": "N", "proton_affinity_ev": 9.935}
{"ion_formed": "COc1cnc([NH+](C)C)nc1", "atom": "N", "proton_affinity_ev": 9.742}
{"ion_formed": "C[OH+]c1cnc(N(C)C)nc1", "atom": "O", "proton_affinity_ev": 8.139}

**COc1cnc(O)nc1**

{"ion_formed": "COc1cnc(O)[nH+]c1", "atom": "N", "proton_affinity_ev": 9.458}
{"ion_formed": "COc1cnc([OH2+])nc1", "atom": "O", "proton_affinity_ev": 7.789}
{"ion_formed": "C[OH+]c1cnc(O)nc1", "atom": "O", "proton_affinity_ev": 7.667}

**COc1cnc(OC(C)=O)nc1**

{"ion_formed": "COc1cnc(OC(C)=O)[nH+]c1", "atom": "N", "proton_affinity_ev": 9.575}
{"ion_formed": "C[OH+]c1cnc(OC(C)=O)nc1", "atom": "O", "proton_affinity_ev": 7.576}